Bond strengths (computed, isolated molecules, 298.15 K, machine-learned potential, ±2 kJ/mol)

**NCc1ccc(C(=O)O)cc1**

bond	radicals formed	bond dissociation enthalpy (kJ/mol)
C-H	NCc1c[c]c(C(=O)O)cc1 + hydrogen atom ([H])	474.9
C-H	NCc1[c]cc(C(=O)O)cc1 + hydrogen atom ([H])	472.2
C-O	NCc1ccc([C]=O)cc1 + hydroxyl radical ([OH])	457.8
O-H	NCc1ccc(C([O])=O)cc1 + hydrogen atom ([H])	457.0
C-C	NCc1cc[c]cc1 + O=[C]O	449.5
N-H	[NH]Cc1ccc(C(=O)O)cc1 + hydrogen atom ([H])	418.4
C-C	[CH2]N + O=C(O)c1cc[c]cc1	400.2
C-H	N[CH]c1ccc(C(=O)O)cc1 + hydrogen atom ([H])	327.4
C-N	amino radical ([NH2]) + [CH2]c1ccc(C(=O)O)cc1	303.4

**Nc1cscc1[N+](=O)[O-]**

bond	radicals formed	bond dissociation enthalpy (kJ/mol)
C-H	Nc1cs[c]c1[N+](=O)[O-] + hydrogen atom ([H])	503.7
C-H	Nc1[c]scc1[N+](=O)[O-] + hydrogen atom ([H])	491.7
C-N	amino radical ([NH2]) + O=[N+]([O-])c1[c]csc1	455.9
N-H	[NH]c1cscc1[N+](=O)[O-] + hydrogen atom ([H])	385.6
C-N	Nc1[c]csc1 + O=[N+][O-]	321.7

**C=C(C)c1ccc(C#N)cc1**

bond	radicals formed	bond dissociation enthalpy (kJ/mol)
C-C	C=C(C)c1cc[c]cc1 + [C]#N	562.1
C-H	C=C(C)c1c[c]c(C#N)cc1 + hydrogen atom ([H])	478.4
C-C	C=[C]C + N#Cc1cc[c]cc1	474.2
C-H	C=C(C)c1[c]cc(C#N)cc1 + hydrogen atom ([H])	470.7
C-H	[CH]=C(C)c1ccc(C#N)cc1 + hydrogen atom ([H])	466.7
C-C	C=[C]c1ccc(C#N)cc1 + methyl radical ([CH3])	387.2
C-H	[CH2]C(=C)c1ccc(C#N)cc1 + hydrogen atom ([H])	369.7